**Computed conformers (isolated molecules, atoms numbered as in the SMILES, hydrogens last, machine-learned potential, ±0.1 kcal/mol)**

**Fc1n[nH]c(OCn2ncc3c2CCC3)n1**

conformer: shape | energy above the lowest (kcal/mol)
- 1: N4-C5-O6-C7 18°; C5-O6-C7-N8 -80°; O6-C7-N8-N9 93°; hydrogen bond N4-H···N9 1.99 Å | 0.00
- 2: N4-C5-O6-C7 16°; C5-O6-C7-N8 -78°; O6-C7-N8-N9 96°; hydrogen bond N4-H···N9 1.99 Å | 0.01
- 3: N4-C5-O6-C7 -20°; C5-O6-C7-N8 81°; O6-C7-N8-N9 -92°; hydrogen bond N4-H···N9 1.99 Å | 0.04
- 4: N4-C5-O6-C7 -169°; C5-O6-C7-N8 82°; O6-C7-N8-N9 78° | 0.06

**C#C[C@@H](O)/C=C/C=O**

- 1: C2-C3-O4-H11 55°; C2-C3-C5-C6 2°; C5-C6-C7-O8 180° | 0.00
- 2: C2-C3-O4-H11 46°; C2-C3-C5-C6 -128°; C5-C6-C7-O8 -179° | 0.07
- 3: C2-C3-O4-H11 -52°; C2-C3-C5-C6 11°; C5-C6-C7-O8 -180° | 0.55
- 4: C2-C3-O4-H11 -43°; C2-C3-C5-C6 113°; C5-C6-C7-O8 180° | 0.69
- 5: C2-C3-O4-H11 -177°; C2-C3-C5-C6 121°; C5-C6-C7-O8 180° | 1.39

14
C#C[C@@H](O)/C=C/C=O conformer 1, 0.00 kcal/mol
C 2.540 1.055 0.273
C 1.766 0.139 0.386
C 0.804 -0.955 0.551
O 0.647 -1.320 1.916
C -0.538 -0.656 -0.061
C -0.869 0.453 -0.727
C -2.231 0.617 -1.257
O -2.604 1.595 -1.864
H 3.231 1.855 0.174
H 1.208 -1.849 0.074
H 0.404 -0.527 2.402
H -1.277 -1.435 0.095
H -0.164 1.255 -0.899
H -2.917 -0.228 -1.063

14
C#C[C@@H](O)/C=C/C=O conformer 2, 0.07 kcal/mol
C 0.345 -2.380 -1.951
C 0.714 -1.475 -1.246
C 1.117 -0.345 -0.397
O 1.490 0.782 -1.159
C 0.030 -0.054 0.604
C -0.511 1.151 0.801
C -1.574 1.320 1.800
O -2.123 2.374 2.031
H 0.034 -3.180 -2.576
H 2.016 -0.632 0.152
H 0.824 0.916 -1.839
H -0.313 -0.903 1.186
H -0.190 2.023 0.249
H -1.858 0.402 2.345

14
C#C[C@@H](O)/C=C/C=O conformer 3, 0.55 kcal/mol
C -0.678 1.148 2.407
C 0.088 0.865 1.521
C 1.049 0.536 0.464
O 2.120 -0.265 0.945
C 0.443 -0.221 -0.680
C -0.861 -0.407 -0.891
C -1.312 -1.151 -2.075
O -2.475 -1.359 -2.339
H -1.357 1.391 3.187
H 1.445 1.478 0.065
H 2.490 0.166 1.719
H 1.171 -0.622 -1.377
H -1.618 -0.032 -0.215
H -0.506 -1.525 -2.731

14
C#C[C@@H](O)/C=C/C=O conformer 4, 0.69 kcal/mol
C -1.722 2.046 -1.399
C -0.780 1.589 -0.804
C 0.374 1.053 -0.069
O 0.695 1.859 1.055
C 0.069 -0.319 0.451
C 0.674 -1.428 0.022
C 0.306 -2.739 0.575
O 0.809 -3.782 0.225
H -2.554 2.444 -1.926
H 1.225 0.994 -0.753
H 0.635 2.779 0.790
H -0.697 -0.368 1.218
H 1.446 -1.411 -0.737
H -0.479 -2.718 1.352

**C#C[C@@H](O)/C=C\C=O**

- 1: C2-C3-O4-H11 -165°; C2-C3-C5-C6 166°; C5-C6-C7-O8 18°; hydrogen bond O4-H···O8 2.01 Å | 0.00
- 2: C2-C3-O4-H11 61°; C2-C3-C5-C6 -78°; C5-C6-C7-O8 -9°; hydrogen bond O4-H···O8 1.82 Å | 0.39
- 3: C2-C3-O4-H11 -44°; C2-C3-C5-C6 107°; C5-C6-C7-O8 -179° | 1.25
- 4: C2-C3-O4-H11 52°; C2-C3-C5-C6 -158°; C5-C6-C7-O8 177° | 2.16

14
C#C[C@@H](O)/C=C\C=O conformer 1, 0.00 kcal/mol
C -2.647 1.728 0.859
C -1.564 1.302 0.553
C -0.270 0.737 0.164
O 0.727 1.246 1.031
C -0.324 -0.777 0.210
C 0.592 -1.588 -0.341
C 1.779 -1.120 -1.069
O 2.233 0.007 -1.002
H -3.594 2.120 1.137
H -0.056 1.044 -0.864
H 1.559 1.047 0.585
H -1.168 -1.217 0.726
H 0.460 -2.661 -0.282
H 2.273 -1.867 -1.708

14
C#C[C@@H](O)/C=C\C=O conformer 2, 0.39 kcal/mol
C 2.451 1.090 -0.039
C 1.695 0.171 0.149
C 0.761 -0.949 0.363
O 0.230 -0.986 1.661
C -0.286 -0.934 -0.736
C -1.358 -0.134 -0.849
C -1.749 0.962 0.049
O -1.243 1.226 1.123
H 3.120 1.901 -0.191
H 1.325 -1.875 0.256
H -0.250 -0.152 1.781
H -0.125 -1.652 -1.531
H -1.997 -0.258 -1.714
H -2.574 1.588 -0.323

14
C#C[C@@H](O)/C=C\C=O conformer 3, 1.25 kcal/mol
C -1.339 -0.897 -2.367
C -1.024 -0.744 -1.214
C -0.656 -0.569 0.197
O -1.016 -1.703 0.975
C 0.836 -0.436 0.326
C 1.523 0.678 0.603
C 0.935 2.002 0.850
O 1.612 2.982 1.075
H -1.611 -1.027 -3.385
H -1.164 0.319 0.576
H -1.901 -1.971 0.720
H 1.364 -1.366 0.159
H 2.603 0.646 0.657
H -0.163 2.084 0.828

14
C#C[C@@H](O)/C=C\C=O conformer 4, 2.16 kcal/mol
C 0.438 -0.050 -3.188
C 0.445 0.227 -2.015
C 0.410 0.538 -0.580
O -0.654 1.423 -0.273
C 0.385 -0.749 0.222
C -0.048 -0.910 1.479
C -0.547 0.139 2.390
O -0.970 -0.139 3.493
H 0.439 -0.283 -4.224
H 1.317 1.091 -0.328
H -1.460 1.049 -0.638
H 0.772 -1.614 -0.301
H -0.023 -1.900 1.918
H -0.505 1.178 2.044

**C=C(CO/C=C/c1ccco1)c1ccc(Cl)cc1**

- 1: C1-C2-C3-O4 127°; C2-C3-O4-C5 179°; C3-O4-C5-C6 0°; C5-C6-C7-C8 180°; C1-C2-C12-C13 152° | 0.00
- 2: C1-C2-C3-O4 103°; C2-C3-O4-C5 178°; C3-O4-C5-C6 0°; C5-C6-C7-C8 -179°; C1-C2-C12-C13 29° | 0.03
- 3: C1-C2-C3-O4 -142°; C2-C3-O4-C5 69°; C3-O4-C5-C6 3°; C5-C6-C7-C8 179°; C1-C2-C12-C13 34° | 0.11
- 4: C1-C2-C3-O4 14°; C2-C3-O4-C5 79°; C3-O4-C5-C6 -5°; C5-C6-C7-C8 179°; C1-C2-C12-C13 -32° | 0.47
- 5: C1-C2-C3-O4 7°; C2-C3-O4-C5 82°; C3-O4-C5-C6 -7°; C5-C6-C7-C8 179°; C1-C2-C12-C13 -138° | 0.57

**C=C(CO/C=C\c1ccco1)c1ccc(Cl)cc1**

- 1: C1-C2-C3-O4 127°; C2-C3-O4-C5 -67°; C3-O4-C5-C6 140°; C5-C6-C7-C8 8°; C1-C2-C12-C13 136° | 0.00
- 2: C1-C2-C3-O4 -131°; C2-C3-O4-C5 67°; C3-O4-C5-C6 -151°; C5-C6-C7-C8 -4°; C1-C2-C12-C13 33° | 0.50
- 3: C1-C2-C3-O4 -104°; C2-C3-O4-C5 -174°; C3-O4-C5-C6 166°; C5-C6-C7-C8 3°; C1-C2-C12-C13 153° | 0.95
- 4: C1-C2-C3-O4 103°; C2-C3-O4-C5 171°; C3-O4-C5-C6 -175°; C5-C6-C7-C8 -1°; C1-C2-C12-C13 29° | 1.04
- 5: C1-C2-C3-O4 128°; C2-C3-O4-C5 -69°; C3-O4-C5-C6 138°; C5-C6-C7-C8 -176°; C1-C2-C12-C13 -44° | 1.80

**O=COc1nnnn1Cn1cnnn1**

- 1: O1-C2-O3-C4 0°; C2-O3-C4-N5 126°; N7-N8-C9-N10 115°; N8-C9-N10-C11 -86° | 0.00
- 2: O1-C2-O3-C4 3°; C2-O3-C4-N5 91°; N7-N8-C9-N10 -110°; N8-C9-N10-C11 70° | 0.55
- 3: O1-C2-O3-C4 -175°; C2-O3-C4-N5 19°; N7-N8-C9-N10 -79°; N8-C9-N10-C11 84° | 1.09
- 4: O1-C2-O3-C4 -174°; C2-O3-C4-N5 16°; N7-N8-C9-N10 -78°; N8-C9-N10-C11 78° | 1.10

18
O=COc1nnnn1Cn1cnnn1 conformer 1, 0.00 kcal/mol
O -0.194 -2.565 0.906
C -0.968 -2.346 0.030
O -0.678 -1.625 -1.098
C 0.571 -1.127 -1.217
N 1.349 -1.336 -2.240
N 2.445 -0.562 -2.014
N 2.339 0.091 -0.911
N 1.145 -0.250 -0.373
C 0.725 0.314 0.888
N -0.438 1.148 0.741
C -0.569 2.447 0.419
N -1.843 2.738 0.339
N -2.502 1.577 0.610
N -1.676 0.621 0.848
H -2.006 -2.670 -0.029
H 1.561 0.905 1.248
H 0.483 -0.480 1.586
H 0.256 3.119 0.264

18
O=COc1nnnn1Cn1cnnn1 conformer 2, 0.55 kcal/mol
O -2.189 0.014 -0.519
C -1.890 1.152 -0.670
O -0.711 1.565 -1.270
C 0.063 0.557 -1.725
N 0.047 0.024 -2.913
N 1.026 -0.923 -2.884
N 1.605 -0.966 -1.735
N 1.012 -0.022 -0.972
C 1.409 0.206 0.394
N 0.400 -0.215 1.330
C -0.036 -1.434 1.690
N -1.017 -1.297 2.546
N -1.185 0.045 2.700
N -0.352 0.702 1.976
H -2.452 2.036 -0.374
H 1.570 1.266 0.567
H 2.329 -0.352 0.542
H 0.369 -2.358 1.318

18
O=COc1nnnn1Cn1cnnn1 conformer 3, 1.09 kcal/mol
O 1.802 3.804 -0.242
C 1.957 2.648 -0.421
O 1.227 1.729 0.342
C 1.527 0.440 0.169
N 2.597 -0.100 -0.350
N 2.388 -1.448 -0.254
N 1.263 -1.710 0.303
N 0.687 -0.516 0.592
C -0.640 -0.429 1.144
N -1.650 -0.600 0.136
C -2.188 -1.712 -0.398
N -3.012 -1.366 -1.354
N -2.962 -0.004 -1.406
N -2.150 0.465 -0.528
H 2.620 2.158 -1.136
H -0.767 0.556 1.583
H -0.744 -1.205 1.895
H -1.957 -2.711 -0.076

18
O=COc1nnnn1Cn1cnnn1 conformer 4, 1.10 kcal/mol
O 3.512 -2.302 0.599
C 2.829 -1.774 -0.205
O 1.475 -1.559 0.079
C 0.725 -1.075 -0.915
N 0.979 -1.015 -2.194
N -0.141 -0.455 -2.745
N -1.026 -0.202 -1.852
N -0.501 -0.594 -0.664
C -1.193 -0.367 0.579
N -1.068 0.996 1.018
C -1.697 2.114 0.614
N -1.187 3.139 1.248
N -0.214 2.624 2.054
N -0.127 1.349 1.921
H 3.110 -1.401 -1.191
H -0.753 -1.003 1.342
H -2.240 -0.609 0.430
H -2.483 2.135 -0.119